## Calculated geometry and vibrations (isolated molecules, Å, at the energy minimum)

### CC/C(O)=C\CC(=O)O, C6H10O3

19
CC/C(O)=C\CC(=O)O C6H10O3
O -2.5764 -0.7970 -1.5315
H 2.4899 0.3365 1.1206
O 1.4881 -1.9383 0.7574
C 0.7591 0.4238 2.4003
H 1.1454 -2.6918 0.2699
H 1.1285 1.2696 2.9776
H 0.9845 -0.4893 2.9466
H -0.2970 1.2990 -0.9239
H 1.1841 1.3117 0.4764
O -2.5231 1.3789 -2.0592
C 0.9653 -0.7912 0.2199
H -3.4607 1.1868 -2.1838
C -1.9495 0.2184 -1.6725
H -0.0582 0.5704 -2.4876
H -0.3235 0.5120 2.3180
H -0.0690 -1.7674 -1.3030
C 1.4050 0.3940 1.0161
C 0.1700 -0.8100 -0.8535
C -0.4624 0.3839 -1.4878

Harmonic vibrations (cm^-1): 22, 35, 61, 115, 209, 246, 266, 300, 381, 420, 463, 516, 564, 618, 641, 658, 793, 798, 833, 896, 949, 1006, 1080, 1101, 1126, 1156, 1216, 1228, 1269, 1300, 1318, 1350, 1403, 1413, 1453, 1466, 1494, 1506, 1520, 1749, 1821, 3029, 3046, 3056, 3110, 3121, 3124, 3140, 3154, 3775, 3824
Zero-point energy: 413.5 kJ/mol
Entropy at 298.15 K (vibrations below 60 cm^-1 counted as 60): 418.5 J/(mol K)
Rotational constants (GHz): 2.865, 0.790, 0.707

### N[C@]12CC[C@H](OCC[C@@H](O)c3ccccc3)[C@@H]1OCS2, C15H21NO3S

41
N[C@]12CC[C@H](OCC[C@@H](O)c3ccccc3)[C@@H]1OCS2 C15H21NO3S
C 0.3922 -0.6332 -2.5313
H 2.9684 1.1872 -2.9972
H -1.1301 5.1340 -1.2475
H 0.7325 1.5738 0.2469
H -1.3673 -1.6459 -1.8131
H -1.3742 -3.1347 0.1301
C 1.3829 0.4559 -2.1373
H -0.4345 3.7126 0.6575
C 0.3124 2.5873 -2.9592
H -0.0364 -0.3755 -3.5020
H -0.7484 -4.1367 2.2174
H 0.1261 0.5629 4.3210
C -0.3454 3.7903 -2.7283
C -0.4744 -0.8463 2.1314
H 1.8430 0.4400 3.8249
H 0.5345 2.2702 -3.9693
H -1.3164 -0.6817 2.8207
H -1.3474 0.0984 -1.4912
H -1.9024 -0.3688 0.5703
H -2.7546 -2.5400 1.0370
C -1.0420 -3.0946 2.3072
C -1.1081 -1.0904 0.7780
H -1.7416 -2.9963 3.1347
N 1.2676 -2.6330 1.6942
C 0.8448 0.0359 3.6918
H 0.9907 -2.6259 0.7182
C 0.7064 1.7829 -1.8899
H -0.6428 4.4099 -3.5630
C -0.6196 4.1980 -1.4262
H 0.9407 -1.5685 -2.6481
C -1.6673 -2.5327 0.9899
O -0.1475 -1.0241 -0.2546
C -0.2289 3.3995 -0.3568
S 0.7963 -1.7711 4.1677
C 0.1604 -2.1833 2.5214
O 2.3147 0.5190 -3.2130
C 0.4342 2.1977 -0.5867
O 0.4866 0.1551 2.3280
H 1.8882 0.1513 -1.2178
H 2.0335 -1.9758 1.7753
C -0.7266 -0.8036 -1.5308

Harmonic vibrations (cm^-1): 19, 28, 42, 59, 65, 112, 118, 136, 140, 208, 222, 235, 242, 256, 281, 295, 309, 328, 360, 374, 406, 414, 443, 456, 511, 533, 562, 583, 610, 621, 626, 698, 718, 734, 761, 777, 791, 826, 866, 872, 873, 893, 927, 946, 946, 961, 965, 995, 1000, 1011, 1016, 1035, 1047, 1048, 1057, 1066, 1080, 1098, 1113, 1116, 1137, 1149, 1172, 1197, 1206, 1211, 1229, 1236, 1238, 1244, 1263, 1285, 1304, 1307, 1316, 1322, 1328, 1349, 1350, 1359, 1364, 1391, 1406, 1416, 1434, 1451, 1481, 1484, 1490, 1504, 1515, 1524, 1532, 1633, 1652, 1668, 2960, 2995, 3032, 3036, 3041, 3041, 3051, 3065, 3081, 3102, 3114, 3143, 3144, 3174, 3179, 3187, 3195, 3204, 3486, 3571, 3838
Zero-point energy: 912.8 kJ/mol
Entropy at 298.15 K (vibrations below 60 cm^-1 counted as 60): 586.4 J/(mol K)
Rotational constants (GHz): 0.564, 0.183, 0.164

### CN(C)[C@](N)(F)[C@H]1CC[C@@H](OC(F)(F)F)C[C@H](B(O)OP(C)C)C1, C13H26BF4N2O3P

50
CN(C)[C@](N)(F)[C@H]1CC[C@@H](OC(F)(F)F)C[C@H](B(O)OP(C)C)C1 C13H26BF4N2O3P
C 0.2793 4.6248 -1.4746
H -2.3971 0.9234 1.4689
C -0.9704 -1.3997 1.7993
H 1.0530 2.1785 1.5497
C -1.8898 0.6397 0.5441
H 0.1186 0.8103 -0.1299
H -2.5831 -1.3787 0.4410
O -0.2132 -2.5517 -0.7499
H -0.5769 5.1772 -1.1019
H 1.8367 1.8122 -0.5689
H 1.1708 5.2328 -1.3361
C 1.2230 -4.6939 -1.0841
C 1.5551 2.6100 -1.2504
H -0.5036 2.7199 2.1218
C 0.0207 0.7434 2.7815
P 0.8615 -3.1028 -1.8979
H -1.0563 0.2915 -1.9518
C -1.6133 -0.8685 0.5115
H 0.7872 0.9695 3.5213
C 0.2811 -0.6624 2.2487
F 2.2833 -2.6237 2.1474
C -0.3041 -3.6996 -3.1723
C 0.0273 1.8542 1.7251
H -0.7639 -2.8447 -3.6644
H 1.8249 -5.3040 -1.7588
N -1.3622 2.2228 -1.8000
H 0.3066 -5.2279 -0.8318
H 1.3408 2.1702 -2.2325
N 0.4468 3.3920 -0.7179
H -0.9307 0.7275 3.3158
O -0.7656 -0.6370 -1.9648
C -0.5934 1.4527 0.3891
F -1.6771 3.5255 0.0765
F 2.9290 -0.7877 3.0497
H 1.7996 -4.5160 -0.1777
C -0.7738 2.6522 -0.5394
H -0.7100 -2.4473 1.6567
B -0.8310 -1.3332 -0.7995
H -1.1321 2.8815 -2.5323
H 0.2510 -4.2708 -3.9177
H -2.5913 0.8702 -0.2565
O 0.8240 -1.4497 3.3513
F 2.4624 -2.4891 4.2920
H 0.1603 4.4639 -2.5566
H -2.3706 2.2193 -1.7207
H -1.6840 -1.3465 2.6260
H 1.0267 -0.6448 1.4504
H 2.4112 3.2732 -1.3536
H -1.0774 -4.3328 -2.7356
C 2.0902 -1.8258 3.2100

Harmonic vibrations (cm^-1): 4, 21, 30, 37, 44, 55, 74, 79, 85, 115, 116, 140, 169, 178, 190, 203, 206, 217, 222, 239, 248, 259, 274, 279, 294, 298, 312, 327, 340, 381, 395, 400, 423, 428, 451, 471, 475, 492, 518, 529, 535, 552, 632, 642, 659, 676, 686, 698, 720, 727, 794, 804, 828, 835, 839, 866, 876, 884, 897, 905, 920, 928, 933, 958, 970, 1015, 1024, 1043, 1054, 1066, 1074, 1088, 1120, 1129, 1134, 1141, 1167, 1169, 1176, 1190, 1200, 1233, 1236, 1244, 1266, 1270, 1285, 1298, 1308, 1310, 1324, 1328, 1335, 1348, 1352, 1370, 1371, 1384, 1388, 1400, 1415, 1426, 1441, 1449, 1455, 1466, 1468, 1479, 1485, 1491, 1498, 1499, 1502, 1508, 1517, 1521, 1529, 1657, 2947, 2986, 2989, 3026, 3028, 3032, 3043, 3050, 3056, 3059, 3069, 3094, 3096, 3097, 3099, 3107, 3112, 3114, 3119, 3130, 3136, 3142, 3162, 3514, 3558, 3594
Zero-point energy: 1081.3 kJ/mol
Entropy at 298.15 K (vibrations below 60 cm^-1 counted as 60): 726.6 J/(mol K)
Rotational constants (GHz): 0.237, 0.163, 0.117

### CSCC(=O)OC(=O)CCN, C6H11NO3S

22
CSCC(=O)OC(=O)CCN C6H11NO3S
C 1.9260 -1.2665 -0.7679
C 0.1593 0.6254 0.5509
C 1.5412 -1.3309 0.6911
H -1.5086 0.8487 1.8160
H -2.6584 2.5683 0.4388
N -0.8793 3.3529 1.1675
C -1.2804 0.9826 0.7583
H 0.7949 -3.8308 -1.4895
C -0.0074 -3.1082 -1.3587
O 0.4310 -0.6052 1.0916
H 2.3606 -0.2961 -0.9911
H 0.1010 3.3598 0.9175
O 0.9963 1.3092 0.0309
H 2.6643 -2.0477 -0.9304
O 2.0612 -2.0523 1.4850
C -1.5892 2.4008 0.3188
S 0.5235 -1.4673 -1.8797
H -0.8439 -3.3842 -1.9957
H -1.8695 0.2519 0.2005
H -0.3383 -3.1024 -0.3218
H -1.2282 4.2882 1.0139
H -1.3562 2.5037 -0.7457

Harmonic vibrations (cm^-1): 30, 42, 67, 79, 83, 121, 174, 181, 218, 276, 286, 312, 327, 419, 461, 525, 558, 651, 692, 730, 784, 830, 866, 870, 904, 913, 980, 984, 1022, 1074, 1118, 1133, 1150, 1210, 1240, 1250, 1268, 1355, 1365, 1404, 1436, 1445, 1448, 1479, 1490, 1511, 1662, 1814, 1837, 3010, 3044, 3056, 3091, 3094, 3110, 3132, 3150, 3159, 3514, 3600
Zero-point energy: 460.7 kJ/mol
Entropy at 298.15 K (vibrations below 60 cm^-1 counted as 60): 478.3 J/(mol K)
Rotational constants (GHz): 1.577, 0.561, 0.489

### C[P@](CO)N[C@]1(C#N)CC[C@H](O)O[C@H](Cl)N1, C8H15ClN3O3P

31
C[P@](CO)N[C@]1(C#N)CC[C@H](O)O[C@H](Cl)N1 C8H15ClN3O3P
N -1.1882 0.6318 -0.1365
H 2.0957 0.7754 -0.6804
N -0.2971 -0.8707 -3.1044
H 1.0543 -2.7269 2.2689
H 0.8556 -0.5586 1.0634
O -0.9365 3.4431 1.2515
H -2.1027 1.3861 -1.9158
O -1.0794 2.8050 -1.0092
H 2.2254 -2.5213 -0.1880
N 0.5642 -0.9532 0.1769
Cl -3.4316 1.9608 -0.0928
H 0.3205 -4.5798 -0.1915
C -1.8351 1.6611 -0.8948
C 1.1161 1.2452 -0.7471
C -0.2391 3.2220 0.0716
C 0.0688 0.1145 -0.6773
C 0.9039 2.2506 0.3743
H 0.5160 -3.4533 -1.5376
H -1.8335 -0.1336 0.0257
H 0.6786 1.7521 1.3161
P -0.4553 -2.3610 0.3849
O 2.0104 -3.4558 -0.0895
H 1.8136 2.8319 0.5198
H -0.4915 -1.9838 2.7762
C 0.6524 -3.5759 -0.4591
H -0.4189 -3.7013 2.3797
H 1.0552 1.7444 -1.7122
H 0.1586 4.1536 -0.3339
H -1.6388 4.0759 1.0777
C -0.0253 -2.7188 2.1219
C -0.1162 -0.4594 -2.0383

Harmonic vibrations (cm^-1): 30, 38, 51, 83, 94, 108, 124, 137, 164, 201, 208, 215, 236, 280, 294, 297, 349, 360, 391, 407, 411, 437, 487, 499, 525, 542, 574, 592, 645, 670, 722, 726, 731, 780, 797, 820, 832, 870, 912, 922, 936, 977, 1020, 1033, 1070, 1076, 1088, 1119, 1162, 1185, 1191, 1204, 1256, 1284, 1306, 1316, 1317, 1328, 1362, 1377, 1401, 1408, 1416, 1440, 1463, 1467, 1477, 1481, 1482, 1490, 1497, 2277, 3022, 3036, 3055, 3066, 3067, 3076, 3094, 3117, 3127, 3129, 3133, 3511, 3529, 3762, 3821
Zero-point energy: 646.1 kJ/mol
Entropy at 298.15 K (vibrations below 60 cm^-1 counted as 60): 561.6 J/(mol K)
Rotational constants (GHz): 0.708, 0.259, 0.252